## Bond lengths and angles of NC(=O)c1cnc(/C=C/B(O)O)cn1, calculated (isolated molecules, atoms numbered as in the SMILES, hydrogens last)

bond	length (Å)
N1-C2	1.348
C2=O3	1.218
C2-C4	1.501
C4:C5	1.395
C5:N6	1.327
N6:C7	1.342
C7-C8	1.465
C8=C9	1.342
C9-B10	1.554
B10-O11	1.366
B10-O12	1.369
C7:C13	1.399
C13:N14	1.330
N14:C4	1.334

angle	value (degrees)
N1-C2-O3	124.6
N1-C2-C4	114.1
O3-C2-C4	121.3
C2-C4-C5	119.7
C2-C4-N14	118.6
C5-C4-N14	121.7
C4-C5-N6	122.0
C5-N6-C7	116.8
N6-C7-C8	119.3
N6-C7-C13	120.7
C8-C7-C13	120.0
C7-C8-C9	124.4
C8-C9-B10	122.0
C9-B10-O11	117.6